Computed conformers of OCc1cccc2ccc(O)cc12 (gas phase, atoms numbered as in the SMILES, hydrogens last, ±0.1 kcal/mol)

| conformer | shape | ΔE (kcal/mol) |
| --- | --- | --- |
| 1 | H14-O1-C2-C3 -50°; O1-C2-C3-C4 117°; C9-C10-O11-H22 -179° | 0.00 |
| 2 | H14-O1-C2-C3 -175°; O1-C2-C3-C4 115°; C9-C10-O11-H22 -179° | 1.82 |
| 3 | H14-O1-C2-C3 -179°; O1-C2-C3-C4 0°; C9-C10-O11-H22 -180° | 1.83 |
| 4 | H14-O1-C2-C3 -179°; O1-C2-C3-C4 0°; C9-C10-O11-H22 -1° | 2.12 |
| 5 | H14-O1-C2-C3 177°; O1-C2-C3-C4 112°; C9-C10-O11-H22 0° | 2.61 |